Tautomers (calculated, isolated molecules, 298.15 K, machine-learned potential, ±3 kJ/mol)

tautomer A	tautomer B	ΔH (A to B) (kJ/mol)	ΔG (A to B) (kJ/mol)	B at equilibrium (%)
NC(=O)c1cccc2ccc(S)cc12	NC(=O)c1cccc2c1CC(=S)C=C2	65.9	66.3	<1
NC(=O)c1cccc2ccc(S)cc12	N=C(O)c1cccc2ccc(S)cc12	50.1	51.5	<1
NC(=O)c1cccc2ccc(S)cc12	NC(O)=c1cccc2c1=CC(=S)C=C2	154.6	156.6	<1
NC(=O)c1cccc2ccc(S)cc12	N=C(O)C1C=CC=C2C=CC(=S)C=C21	188.9	190.2	<1
NC(=O)c1cccc2ccc([N+](=O)[O-])cc12	N=C(O)c1cccc2ccc([N+](=O)[O-])cc12	49.8	50.7	<1
NCc1cccc2ccc(C(N)=O)cc12	N=C(O)c1ccc2cccc(CN)c2c1	50.1	51.0	<1
NCc1cccc2ccc(S)cc12	NCc1cccc2c1CC(=S)C=C2	63.5	64.0	<1
Nc1cccc2ccc(C(=O)O)cc12	N=C1C=CC=C2C=CC(C(=O)O)C=C12	180.6	178.7	<1
Nc1cccc2ccc(C(=O)O)cc12	N=C1C=CCc2ccc(C(=O)O)cc21	71.5	70.0	<1
Nc1cccc2ccc(C(=O)O)cc12	N=C1C=CC=c2ccc(=C(O)O)cc21	207.5	206.2	<1
Nc1cccc2ccc(O)cc12	Nc1cccc2c1CC(=O)C=C2	30.3	28.1	<1